Computed vibrations (isolated molecules, harmonic)

NC/C=C/[C@@H](C=O)c1ccco1, C9H11NO2:

Vibrational wavenumbers, cm⁻¹: 45, 51, 65, 77, 97, 160, 205, 220, 260, 286, 325, 389, 468, 603, 611, 640, 707, 723, 754, 783, 825, 869, 882, 900, 913, 923, 946, 957, 1000, 1026, 1033, 1084, 1105, 1154, 1184, 1185, 1217, 1256, 1284, 1290, 1325, 1331, 1390, 1391, 1416, 1422, 1485, 1548, 1643, 1668, 1727, 1785, 2935, 2998, 3032, 3066, 3139, 3177, 3258, 3269, 3294, 3503, 3588
Zero-point energy: 117.1 kcal/mol
Entropy at 298.15 K (vibrations below 60 cm^-1 counted as 60): 460.7 J/(mol K)
Rotational constants (GHz): 1.295, 0.612, 0.472

NC/C=C\[C@@H](C=O)c1ccco1, C9H11NO2:

Vibrational wavenumbers, cm⁻¹: 29, 56, 64, 70, 118, 162, 179, 230, 276, 310, 356, 380, 500, 596, 611, 661, 689, 698, 750, 787, 832, 860, 883, 884, 899, 919, 972, 1004, 1008, 1027, 1065, 1093, 1103, 1134, 1159, 1183, 1204, 1247, 1260, 1280, 1312, 1329, 1394, 1417, 1421, 1448, 1512, 1545, 1632, 1659, 1709, 1784, 2949, 3007, 3015, 3064, 3166, 3195, 3259, 3270, 3294, 3498, 3586
Zero-point energy: 117.2 kcal/mol
Entropy at 298.15 K (vibrations below 60 cm^-1 counted as 60): 457.9 J/(mol K)
Rotational constants (GHz): 0.963, 0.914, 0.534